## Calculated enthalpies of homolysis of CCCNC(=O)CCO (gas phase, 298.15 K, from a machine-learned potential, ±0.02 eV)

bond,radicals formed,enthalpy of homolysis (eV)
C-C,[CH2]C + [CH2]NC(=O)CCO,3.605
C-C,[CH2]C(=O)NCCC + [CH2]O,3.740
C-C,[CH3] + [CH2]CNC(=O)CCO,3.920
C-C,CCCN[C]=O + [CH2]CO,3.936
C-H,CC[CH]NC(=O)CCO + [H],4.061
C-H,CCCNC(=O)C[CH]O + [H],4.064
C-H,CCCNC(=O)[CH]CO + [H],4.171
C-N,[CH2]CC + [NH]C(=O)CCO,4.226
C-O,[CH2]CC(=O)NCCC + [OH],4.230
C-N,CCC[NH] + O=[C]CCO,4.268
C-H,C[CH]CNC(=O)CCO + [H],4.322
C-H,[CH2]CCNC(=O)CCO + [H],4.403
O-H,CCCNC(=O)CC[O] + [H],4.642
N-H,CCC[N]C(=O)CCO + [H],4.708